**Deprotonation enthalpies (calculated, isolated molecules, 298.15 K, ±0.5 kcal/mol)**

CC(=O)c1nc(CN)cs1:

| ion formed | atom | deprotonation enthalpy (kcal/mol) |
| --- | --- | --- |
| [CH2-]C(=O)c1nc(CN)cs1 | C | 354.5 |
| CC(=O)c1nc(C[NH-])cs1 | N | 384.0 |

CC(=O)c1nc(F)cs1:

| ion formed | atom | deprotonation enthalpy (kcal/mol) |
| --- | --- | --- |
| [CH2-]C(=O)c1nc(F)cs1 | C | 351.5 |

CC(=O)c1nc(N)cs1:

| ion formed | atom | deprotonation enthalpy (kcal/mol) |
| --- | --- | --- |
| [CH2-]C(=O)c1nc(N)cs1 | C | 357.6 |
| CC(=O)c1nc([NH-])cs1 | N | 358.4 |

CC(=O)c1nc(O)cs1:

| ion formed | atom | deprotonation enthalpy (kcal/mol) |
| --- | --- | --- |
| CC(=O)c1nc([O-])cs1 | O | 338.7 |
| [CH2-]C(=O)c1nc(O)cs1 | C | 354.3 |